## Conformers of O=C(N/C=N/C1CC1)c1c(Br)c(O)c([N+](=O)[O-])c(O)c1[N+](=O)[O-], computed (gas phase, atoms numbered as in the SMILES, hydrogens last, ±0.1 kcal/mol)

| conformer | shape | relative energy (kcal/mol) |
| --- | --- | --- |
| 1 | O1-C2-N3-C4 0°; C2-N3-C4-N5 179°; C4-N5-C6-C7 145°; O1-C2-C9-C10 -107°; C10-C12-O13-H31 -180°; hydrogen bond O13-H···O16 1.68 Å; hydrogen bond O19-H···O17 1.69 Å | 0.00 |
| 2 | O1-C2-N3-C4 175°; C2-N3-C4-N5 -180°; C4-N5-C6-C7 -146°; O1-C2-C9-C10 100°; C10-C12-O13-H31 -180°; hydrogen bond O13-H···O17 1.68 Å; hydrogen bond O19-H···O16 1.69 Å | 0.89 |
| 3 | O1-C2-N3-C4 -174°; C2-N3-C4-N5 -1°; C4-N5-C6-C7 145°; O1-C2-C9-C10 -97°; C10-C12-O13-H31 -180°; hydrogen bond O13-H···O17 1.67 Å; hydrogen bond O19-H···O16 1.68 Å | 1.30 |
| 4 | O1-C2-N3-C4 3°; C2-N3-C4-N5 -178°; C4-N5-C6-C7 28°; O1-C2-C9-C10 66°; C10-C12-O13-H31 -179°; hydrogen bond O13-H···O16 1.68 Å; hydrogen bond O19-H···O17 1.70 Å | 3.48 |